# Calculated proton affinities (isolated molecules, 298.15 K, ±0.6 kcal/mol)

## NCOC(=O)C[N+](=O)[O-]

| ion formed | atom | proton affinity (kcal/mol) |
| --- | --- | --- |
| [NH3+]COC(=O)C[N+](=O)[O-] | N | 206.9 |

## NCOC(=O)Cc1ccccc1

| ion formed | atom | proton affinity (kcal/mol) |
| --- | --- | --- |
| [NH3+]COC(=O)Cc1ccccc1 | N | 214.6 |
| NCOC(=[OH+])Cc1ccccc1 | O | 208.4 |

## Nc1ccc(CC(=O)OCB(O)O)cc1

| ion formed | atom | proton affinity (kcal/mol) |
| --- | --- | --- |
| Nc1ccc(CC(=[OH+])OCB(O)O)cc1 | O | 211.3 |
| [NH3+]c1ccc(CC(=O)OCB(O)O)cc1 | N | 210.5 |
| Nc1ccc(CC(=O)[OH+]CB(O)O)cc1 | O | 195.8 |

## Nc1ccc(CC(=O)OCC(F)(F)F)cc1

| ion formed | atom | proton affinity (kcal/mol) |
| --- | --- | --- |
| [NH3+]c1ccc(CC(=O)OCC(F)(F)F)cc1 | N | 210.2 |
| Nc1ccc(CC(=[OH+])OCC(F)(F)F)cc1 | O | 201.6 |

## Nc1ccc(CC(=O)OCC=O)cc1

| ion formed | atom | proton affinity (kcal/mol) |
| --- | --- | --- |
| [NH3+]c1ccc(CC(=O)OCC=O)cc1 | N | 213.7 |
| Nc1ccc(CC(=[OH+])OCC=O)cc1 | O | 208.6 |
| Nc1ccc(CC(=O)[OH+]CC=O)cc1 | O | 192.5 |

## Nc1ccc(COC(=O)CCO)cc1

| ion formed | atom | proton affinity (kcal/mol) |
| --- | --- | --- |
| Nc1ccc(COC(=[OH+])CCO)cc1 | O | 214.7 |
| [NH3+]c1ccc(COC(=O)CCO)cc1 | N | 210.6 |
| Nc1ccc(C[OH+]C(=O)CCO)cc1 | O | 201.9 |

## O=C(CB(O)O)OCC1CCC1

| ion formed | atom | proton affinity (kcal/mol) |
| --- | --- | --- |
| OB(O)CC(=[OH+])OCC1CCC1 | O | 208.6 |
| O=C(CB(O)[OH2+])OCC1CCC1 | O | 182.1 |

## O=C(CBr)OCBr

| ion formed | atom | proton affinity (kcal/mol) |
| --- | --- | --- |
| [OH+]=C(CBr)OCBr | O | 189.4 |
| O=C(CBr)[OH+]CBr | O | 170.6 |